Computed effects of one substituent (isolated molecules)

**Length of the C-C bond**

| substituent | molecule | length of the C-C bond (Å) |
| --- | --- | --- |
| aminomethyl | CC(C)COC(=O)CCN | 1.505 |
| benzyl | CC(C)COC(=O)CCc1ccccc1 | 1.507 |
| hydroxy | CC(C)COC(=O)CO | 1.508 |
| vinyl | C=CCC(=O)OCC(C)C | 1.509 |
| fluoro | CC(C)COC(=O)CF | 1.512 |
| amino | CC(C)COC(=O)CN | 1.516 |
| ethynyl | C#CCC(=O)OCC(C)C | 1.517 |
| methylperoxy | COOCC(=O)OCC(C)C | 1.517 |

**Length of the C=N bond**

| substituent | molecule | length of the C=N bond (Å) |
| --- | --- | --- |
| ethynyl | C#CCC(=O)N=C | 1.268 |
| 4-fluorophenyl | C=NC(=O)Cc1ccc(F)cc1 | 1.268 |
| 4-chlorophenyl | C=NC(=O)Cc1ccc(Cl)cc1 | 1.268 |
| methoxycarbonyl | C=NC(=O)CC(=O)OC | 1.269 |
| cyclobutyl | C=NC(=O)CC1CCC1 | 1.270 |
| acetoxy | C=NC(=O)COC(C)=O | 1.270 |
| dimethylphosphino | C=NC(=O)CP(C)C | 1.270 |
| hydroxy | C=NC(=O)CO | 1.270 |

**Length of the C=O bond**

| substituent | molecule | length of the C=O bond (Å) |
| --- | --- | --- |
| nitro | CC(C)(C)CNC(=O)OC[N+](=O)[O-] | 1.205 |
| chloro | CC(C)(C)CNC(=O)OCCl | 1.205 |
| ethyl | CCCOC(=O)NCC(C)(C)C | 1.211 |
| methyl | CCOC(=O)NCC(C)(C)C | 1.211 |
| mercapto | CC(C)(C)CNC(=O)OCS | 1.211 |
| amino | CC(C)(C)CNC(=O)OCN | 1.214 |
| carbamoyl | CC(C)(C)CNC(=O)OCC(N)=O | 1.217 |
| hydroxy | CC(C)(C)CNC(=O)OCO | 1.217 |